Electron affinities of radicals (computed, gas phase, 298.15 K, ±0.02 eV)

| radical | anion | electron affinity (eV) |
| --- | --- | --- |
| C=CC1CCC([O])C1 | C=CC1CCC([O-])C1 | 2.023 |
| [CH2]C(=O)C1CCC(F)C1 | [CH2-]C(=O)C1CCC(F)C1 | 2.073 |
| CC(=O)[C]1CCC(F)C1 | CC(=O)[C-]1CCC(F)C1 | 1.583 |
| [CH2]C(=O)C1CCC(N)C1 | [CH2-]C(=O)C1CCC(N)C1 | 2.145 |
| CC(=O)[C]1CCC(N)C1 | CC(=O)[C-]1CCC(N)C1 | 1.496 |
| CC(=O)C1CCC([NH])C1 | CC(=O)C1CCC([NH-])C1 | 1.077 |